Calculated bond dissociation enthalpy by substituent (gas phase, 298.15 K, ±0.5 kcal/mol)

substituent: molecule; product; bond dissociation enthalpy (kcal/mol)
- cyclopropyl: 3-cyclopropylpyridine, c1cncc(C2CC2)c1; [c]1cncc(C2CC2)c1 + [H]; 112.9
- methylthio: 3-methylthiopyridine, CSc1cccnc1; CSc1c[c]cnc1 + [H]; 112.9
- acetamido: 3-acetamidopyridine, CC(=O)Nc1cccnc1; CC(=O)Nc1c[c]cnc1 + [H]; 113.0
- hydroxymethyl: 3-hydroxymethylpyridine, OCc1cccnc1; OCc1c[c]cnc1 + [H]; 113.1
- cyano: 3-cyanopyridine, N#Cc1cccnc1; N#Cc1c[c]cnc1 + [H]; 113.9

- vinyl: C=Cc1ccccc1OC(C)=O; C=Cc1ccc[c]c1OC(C)=O + [H]; 114.1
- isopropyl: CC(=O)Oc1ccccc1C(C)C; CC(=O)Oc1[c]cccc1C(C)C + [H]; 114.3
- ethyl: CCc1ccccc1OC(C)=O; CCc1ccc[c]c1OC(C)=O + [H]; 114.5
- hydroxymethyl: CC(=O)Oc1ccccc1CO; CC(=O)Oc1[c]cccc1CO + [H]; 114.6
- cyano: CC(=O)Oc1ccccc1C#N; CC(=O)Oc1[c]cccc1C#N + [H]; 115.4

- tert-butyl: C=CCOC(=O)C(N)C(C)(C)C; C=C[CH]OC(=O)C(N)C(C)(C)C + [H]; 83.3
- isopropyl: C=CCOC(=O)C(N)C(C)C; C=C[CH]OC(=O)C(N)C(C)C + [H]; 83.4
- aminomethyl: C=CCOC(=O)C(N)CN; C=C[CH]OC(=O)C(N)CN + [H]; 83.4
- methoxy: C=CCOC(=O)C(N)OC; C=C[CH]OC(=O)C(N)OC + [H]; 83.6
- nitro: C=CCOC(=O)C(N)[N+](=O)[O-]; C=C[CH]OC(=O)C(N)[N+](=O)[O-] + [H]; 84.7